Calculated positions (Å), relaxed molecules. Atoms in no particular order

18
C5H9NO3
H -2.004 -2.776 -0.638
H 2.298 2.480 0.926
H 2.538 0.894 1.691
O 0.783 -1.121 1.471
H 0.104 -2.042 -0.754
O 0.248 1.780 -0.536
H 0.130 1.441 1.504
H 2.722 1.081 -0.065
C -0.141 -0.984 -0.717
H -3.400 -1.750 -0.608
O -2.121 0.372 -0.646
C 0.686 1.110 0.619
C 2.161 1.408 0.811
C -1.639 -0.751 -0.684
H -0.696 1.586 -0.647
C 0.480 -0.403 0.548
N -2.405 -1.860 -0.684
H 0.253 -0.465 -1.590

Bonds of each atom but hydrogen, with their lengths:
O4: C16 1.208
O6: C12 1.405, H15 0.970
C9: H5 1.087, C14 1.516, C16 1.524, H18 1.089
O11: C14 1.223
C12: O6 1.405, H7 1.096, C13 1.517, C16 1.529
C13: H2 1.087, H3 1.087, H8 1.090, C12 1.517
C14: C9 1.516, O11 1.223, N17 1.348
C16: O4 1.208, C9 1.524, C12 1.529
N17: H1 1.001, H10 1.004, C14 1.348

Double bonds: O4=C16, O11=C14

SMILES: C[C@@H](O)C(=O)CC(N)=O

Atoms in the order of the SMILES: C13, C12, O6, C16, O4, C9, C14, N17, O11

20
C5H11NOS2
C 0.620 -1.484 -0.848
H -3.851 0.687 1.331
N 1.349 -0.258 -0.680
H 1.527 1.674 -0.079
S 0.622 -2.602 0.597
H 1.101 -2.058 -1.639
S -1.833 0.086 0.292
C 0.807 0.867 -0.146
H -3.014 2.111 0.659
H 3.111 -0.905 -1.589
C 2.793 -0.397 -0.679
H -0.637 2.202 0.525
H 3.254 0.586 -0.650
H -2.451 1.379 2.201
H 3.134 -0.975 0.182
C -2.893 1.190 1.226
O -2.436 -0.032 -1.062
C -0.451 1.172 0.255
H -0.403 -1.279 -1.158
H -0.349 -1.963 1.259

Bonds of each atom but hydrogen, with their lengths:
C1: N3 1.436, S5 1.827, H6 1.089, H19 1.088
N3: C1 1.436, C8 1.358, C11 1.451
S5: C1 1.827, H20 1.338
S7: C16 1.793, O17 1.487, C18 1.758
C8: N3 1.358, H4 1.084, C18 1.355
C11: N3 1.451, H10 1.090, H13 1.086, H15 1.092
C16: H2 1.087, S7 1.793, H9 1.088, H14 1.087
O17: S7 1.487
C18: S7 1.758, C8 1.355, H12 1.081

Double bonds: S7=O17, C8=C18

SMILES: CN(/C=C\[S@@](C)=O)CS

Atoms in the order of the SMILES: C11, N3, C8, C18, S7, C16, O17, C1, S5

20
C7H7F3O3
C 1.796 -0.725 -1.835
H -1.817 -0.383 2.805
H -0.699 -0.453 -0.816
C 0.060 -0.502 -0.053
H 2.647 -1.369 -2.020
O 2.362 -0.751 0.434
O 0.572 -0.483 2.238
F -1.472 2.108 2.000
O 0.766 -0.763 -2.809
C 1.561 0.418 -2.725
C -0.276 -0.408 1.342
H -2.367 -0.920 1.199
H 1.047 1.284 -2.327
C -2.237 1.169 1.439
H 2.231 0.582 -3.559
C 1.360 -0.658 -0.422
F -2.279 1.423 0.125
C -1.728 -0.220 1.735
H 1.955 -0.677 1.336
F -3.479 1.325 1.910

Bonds of each atom but hydrogen, with their lengths:
C1: H5 1.083, O9 1.418, C10 1.468, C16 1.480
C4: H3 1.077, C11 1.438, C16 1.360
O6: C16 1.321, H19 0.992
O7: C11 1.236
F8: C14 1.335
O9: C1 1.418, C10 1.426
C10: C1 1.468, O9 1.426, H13 1.083, H15 1.082
C11: C4 1.438, O7 1.236, C18 1.516
C14: F8 1.335, F17 1.339, C18 1.509, F20 1.337
C16: C1 1.480, C4 1.360, O6 1.321
F17: C14 1.339
C18: H2 1.086, C11 1.516, H12 1.089, C14 1.509
F20: C14 1.337

Double bonds: C4=C16, O7=C11

SMILES: O=C(/C=C(\O)[C@@H]1CO1)CC(F)(F)F

Atoms in the order of the SMILES: O7, C11, C4, C16, O6, C1, C10, O9, C18, C14, F8, F20, F17

13
C3H4N2O4
O -0.274 1.590 -2.337
C 0.515 0.762 -0.324
N -0.596 1.069 -1.285
O 0.233 -1.727 -1.128
H 1.385 0.536 -0.930
H 0.669 1.670 0.254
C -0.090 -0.108 2.024
O -1.734 0.815 -0.930
N 0.013 -1.581 0.223
H 0.083 -2.665 -1.278
H -0.373 -0.993 2.611
O 0.026 0.991 2.513
C 0.144 -0.358 0.586

Bonds of each atom but hydrogen, with their lengths:
O1: N3 1.217
C2: N3 1.501, H5 1.084, H6 1.087, C13 1.490
N3: O1 1.217, C2 1.501, O8 1.219
O4: N9 1.377, H10 0.962
C7: H11 1.099, O12 1.208, C13 1.478
O8: N3 1.219
N9: O4 1.377, C13 1.282
O12: C7 1.208
C13: C2 1.490, C7 1.478, N9 1.282

Double bonds: O1=N3, C7=O12, N9=C13

SMILES: O=C/C(C[N+](=O)[O-])=N/O

Atoms in the order of the SMILES: O12, C7, C13, C2, N3, O1, O8, N9, O4